Enthalpies of homolysis of CC(=O)NCS(=O)(=O)NCCc1ccccc1, calculated (isolated molecules, 298.15 K, from a machine-learned potential, ±0.6 kcal/mol)

| bond | radicals formed | enthalpy of homolysis (kcal/mol) |
| --- | --- | --- |
| C-C | methyl radical, [CH3] + O=[C]NCS(=O)(=O)NCCc1ccccc1 | 91.5 |
| C-N | acetyl radical, C[C]=O + [NH]CS(=O)(=O)NCCc1ccccc1 | 100.4 |
| C-N | CC([NH])=O + [CH2]S(=O)(=O)NCCc1ccccc1 | 101.2 |
| C-S | [CH2]NC(C)=O + O=[S](=O)NCCc1ccccc1 | 71.1 |
| N-S | CC(=O)NC[S](=O)=O + [NH]CCc1ccccc1 | 78.7 |
| C-N | CC(=O)NCS([NH])(=O)=O + [CH2]Cc1ccccc1 | 94.6 |
| C-C | [CH2]NS(=O)(=O)CNC(C)=O + benzyl radical, [CH2]c1ccccc1 | 77.0 |
| C-C | [CH2]CNS(=O)(=O)CNC(C)=O + phenyl radical, [c]1ccccc1 | 106.9 |
| C-H | [CH2]C(=O)NCS(=O)(=O)NCCc1ccccc1 + hydrogen atom, [H] | 99.0 |
| N-H | CC(=O)[N]CS(=O)(=O)NCCc1ccccc1 + hydrogen atom, [H] | 111.5 |
| C-H | CC(=O)N[CH]S(=O)(=O)NCCc1ccccc1 + hydrogen atom, [H] | 96.3 |
| N-H | CC(=O)NCS(=O)(=O)[N]CCc1ccccc1 + hydrogen atom, [H] | 105.5 |
| C-H | CC(=O)NCS(=O)(=O)N[CH]Cc1ccccc1 + hydrogen atom, [H] | 95.8 |
| C-H | CC(=O)NCS(=O)(=O)NC[CH]c1ccccc1 + hydrogen atom, [H] | 91.6 |
| C-H | CC(=O)NCS(=O)(=O)NCCc1[c]cccc1 + hydrogen atom, [H] | 112.9 |
| C-H | CC(=O)NCS(=O)(=O)NCCc1c[c]ccc1 + hydrogen atom, [H] | 112.8 |
| C-H | CC(=O)NCS(=O)(=O)NCCc1cc[c]cc1 + hydrogen atom, [H] | 112.9 |